**Computed geometry and vibrations (gas phase, Å, at the energy minimum)**

**CC(C)(C)C1=CCC[C@H]1S(C)(=O)=O, C10H18O2S**

Frequencies (harmonic, cm-1): 46, 84, 113, 146, 175, 192, 212, 224, 256, 283, 287, 298, 305, 319, 337, 356, 377, 416, 430, 490, 512, 572, 604, 669, 711, 805, 818, 839, 878, 908, 942, 949, 957, 966, 968, 976, 990, 1048, 1055, 1057, 1061, 1104, 1157, 1176, 1227, 1239, 1245, 1262, 1279, 1301, 1317, 1336, 1348, 1356, 1361, 1397, 1402, 1429, 1458, 1460, 1487, 1493, 1496, 1503, 1513, 1514, 1521, 1535, 1669, 3026, 3026, 3028, 3033, 3064, 3066, 3075, 3087, 3095, 3100, 3109, 3114, 3128, 3131, 3140, 3168, 3180, 3204
Zero-point energy: 168.7 kcal/mol
Entropy at 298.15 K (vibrations below 60 cm^-1 counted as 60): 482.5 J/(mol K)
Rotational constants (GHz): 1.026, 0.633, 0.497

31
CC(C)(C)C1=CCC[C@H]1S(C)(=O)=O
C 0.67 1.34 1.99
H -1.33 -1.66 1.18
C -0.69 -1.70 2.06
C -0.68 1.00 -2.54
H -0.94 2.82 1.91
S 0.98 -1.38 1.60
C -0.07 0.54 -0.16
H -1.48 1.24 2.43
H 1.93 -0.96 -1.42
H -0.76 -1.67 -2.73
H 2.00 0.35 0.54
C -0.77 -1.33 -1.69
H 2.00 0.74 -1.95
H 1.32 2.19 1.82
O 1.34 -2.30 0.56
C -0.02 0.01 -1.58
O 1.77 -1.35 2.80
H -1.01 -0.98 2.81
H -0.20 1.98 -2.47
C -0.79 1.75 1.76
C -1.02 1.35 0.33
H -1.88 1.69 -0.23
C 0.97 0.28 0.91
H -1.81 -1.20 -1.39
H -1.74 1.13 -2.32
H -0.68 -2.70 2.49
H 1.46 -0.52 -3.06
H 0.88 0.97 3.00
H -0.59 0.64 -3.56
C 1.44 -0.20 -2.02
H -0.31 -2.10 -1.08

**CC(C)(C)[C@H]1CCC=C1Br, C9H15Br**

Frequencies (harmonic, cm-1): 52, 121, 154, 199, 233, 246, 254, 281, 297, 322, 343, 381, 387, 412, 478, 562, 670, 754, 813, 844, 848, 907, 933, 950, 954, 962, 988, 1014, 1045, 1061, 1063, 1089, 1170, 1223, 1233, 1249, 1272, 1284, 1305, 1331, 1351, 1358, 1402, 1405, 1432, 1484, 1487, 1491, 1493, 1504, 1516, 1517, 1525, 1659, 3028, 3029, 3032, 3036, 3038, 3067, 3085, 3098, 3102, 3105, 3109, 3112, 3127, 3130, 3216
Zero-point energy: 138.1 kcal/mol
Entropy at 298.15 K (vibrations below 60 cm^-1 counted as 60): 429.4 J/(mol K)
Rotational constants (GHz): 1.324, 0.713, 0.538

25
CC(C)(C)[C@H]1CCC=C1Br
H -0.15 -1.42 1.22
Br -3.05 -1.33 0.08
C -1.72 -0.10 0.61
C -0.11 -1.65 -1.53
C 1.95 -0.99 -0.33
C -0.77 1.85 1.45
H -0.22 -2.59 -0.99
H -1.08 -1.36 -1.91
H -0.94 2.38 2.39
H 0.54 -1.83 -2.39
H 1.97 -1.93 0.22
H -0.44 2.59 0.72
H 1.03 1.53 -0.84
H 0.22 0.36 2.65
H 1.03 0.63 -2.35
H -0.50 1.09 -1.61
C -0.26 -0.46 0.71
H -3.00 1.58 0.97
H 1.26 1.00 1.38
H 2.48 -0.24 0.25
C 0.51 -0.57 -0.64
C 0.51 0.75 -1.40
H 2.50 -1.14 -1.27
C -2.01 1.14 0.99
C 0.24 0.70 1.61

**CC(C)(C)[C@H]1CCC=C1C1CC1, C12H20**

Frequencies (harmonic, cm-1): 60, 85, 115, 146, 159, 205, 229, 249, 269, 280, 301, 327, 347, 380, 392, 479, 499, 539, 626, 646, 767, 792, 823, 836, 850, 878, 893, 932, 948, 949, 959, 962, 970, 1007, 1022, 1046, 1051, 1057, 1072, 1080, 1096, 1140, 1166, 1195, 1203, 1222, 1233, 1245, 1258, 1278, 1286, 1324, 1326, 1340, 1367, 1400, 1404, 1419, 1432, 1470, 1482, 1488, 1490, 1494, 1505, 1511, 1513, 1515, 1524, 1686, 2964, 3018, 3024, 3029, 3034, 3054, 3076, 3092, 3097, 3104, 3110, 3114, 3116, 3140, 3142, 3151, 3154, 3191, 3229, 3244
Zero-point energy: 183.4 kcal/mol
Entropy at 298.15 K (vibrations below 60 cm^-1 counted as 60): 457.5 J/(mol K)
Rotational constants (GHz): 1.220, 0.805, 0.573

32
CC(C)(C)[C@H]1CCC=C1C1CC1
C -0.62 -0.42 0.20
H -1.10 -1.94 -1.25
H -0.78 1.35 -2.81
H 0.67 0.74 -2.02
H -3.16 0.50 -0.06
H 2.00 2.27 1.99
H -1.05 -0.15 1.18
H -3.01 1.29 -1.63
C 1.20 -1.88 0.48
C 0.01 -2.78 0.38
C 1.88 1.20 1.95
H -2.07 -2.08 0.20
C -2.62 0.49 -1.01
C -0.40 0.58 -2.13
C -1.07 -1.85 -0.17
H 3.18 -0.60 1.95
H -0.55 -0.38 -2.60
H 0.13 2.30 -0.03
H 2.20 -2.24 0.67
H 1.25 0.77 2.72
H -2.84 -0.46 -1.51
H 0.17 -3.65 -0.25
H 3.94 0.87 1.19
H 1.96 1.21 -0.24
C -1.12 0.67 -0.78
H -0.26 -3.16 1.37
C 1.83 0.53 0.60
C -0.92 2.07 -0.19
C 3.03 0.36 1.47
H -1.34 2.82 -0.85
C 0.88 -0.59 0.39
H -1.43 2.15 0.78

**CC(C)C1=CCC[C@H]1Cc1ccccc1, C15H20**

Frequencies (harmonic, cm-1): 34, 45, 64, 76, 133, 163, 186, 230, 248, 256, 286, 308, 355, 389, 416, 417, 452, 495, 557, 574, 629, 665, 711, 719, 757, 780, 818, 843, 858, 864, 895, 906, 928, 929, 950, 973, 977, 985, 1002, 1013, 1019, 1050, 1054, 1078, 1092, 1105, 1132, 1154, 1169, 1172, 1198, 1200, 1215, 1235, 1245, 1275, 1291, 1315, 1330, 1337, 1342, 1352, 1365, 1380, 1396, 1407, 1418, 1485, 1486, 1493, 1495, 1498, 1504, 1510, 1519, 1532, 1630, 1653, 1691, 2991, 3026, 3028, 3031, 3033, 3040, 3056, 3075, 3077, 3104, 3104, 3109, 3113, 3117, 3167, 3172, 3185, 3193, 3195, 3206
Zero-point energy: 195.5 kcal/mol
Entropy at 298.15 K (vibrations below 60 cm^-1 counted as 60): 494.2 J/(mol K)
Rotational constants (GHz): 1.049, 0.421, 0.381

35
CC(C)C1=CCC[C@H]1Cc1ccccc1
C 1.46 -1.28 0.61
C -0.41 1.45 0.28
H 1.41 -3.84 2.83
C 1.14 -0.21 1.45
H 0.43 -0.11 -4.15
H -1.21 -0.29 -3.55
C -1.56 -0.36 -0.69
C -0.65 0.59 -0.95
C 1.55 -2.58 1.09
H 1.63 -1.09 -0.45
C -0.16 -0.28 -3.26
H -1.32 1.09 2.25
H 0.03 2.99 -2.12
C -0.20 2.19 -2.82
H 1.75 1.39 0.17
C 0.97 1.18 0.92
C 1.34 -2.83 2.44
C -1.59 1.08 1.20
H 0.88 -1.97 4.36
H -1.85 -1.13 -1.39
C 0.10 0.81 -2.23
H 1.17 0.79 -1.98
H -2.39 1.81 1.05
H -3.16 -0.40 0.77
H 0.72 0.33 3.48
C 0.94 -0.48 2.81
H -1.26 2.26 -3.07
H 0.09 -1.27 -2.87
H 1.12 1.90 1.73
C 1.04 -1.78 3.30
H 0.37 2.35 -3.73
H -1.65 -1.11 1.32
C -2.08 -0.30 0.72
H 1.80 -3.39 0.42
H -0.44 2.51 0.03